Computed electron affinities of radicals (gas phase, 298.15 K, ±2 kJ/mol)

radical: anion | electron affinity (kJ/mol)
- CCC[N]c1cccc(CO)c1: CCC[N-]c1cccc(CO)c1 | 182
- CCCNc1cccc(C[O])c1: CCCNc1cccc(C[O-])c1 | 203
- ON=C([S])Cc1ccccc1: ON=C([S-])Cc1ccccc1 | 297